# Enthalpies of isomers (computed, isolated molecules, 298.15 K)

## C6H13NO (±0.18 kcal/mol)

isomer         enthalpy above the lowest of these (kcal/mol)
C/N=C(/C)CCCO  3.1
C/N=C(\C)CCCO  0.0

## C16H15FN4O (±0.3 kcal/mol)

isomer                                        enthalpy above the lowest of these (kcal/mol)
O=C(Nc1ccnc(F)c1)[C@@]12CCC[C@H]1Cc1nccnc12   14.8
O=C(Nc1ccnc(F)c1)[C@@]12CCC[C@@H]1Cc1nccnc12  0.0

## C9H7BrN4O4 (±0.8 kcal/mol)

isomer                             enthalpy above the lowest of these (kcal/mol)
Nc1cc(OCc2nnno2)cc(Br)c1C(=O)O     0.0
COc1c(Br)nc2noc(C(N)=O)c2c1/C=N/O  36.1

## C3H8FNO (±0.3 kcal/mol)

isomer         enthalpy above the lowest of these (kcal/mol)
NC[C@@H](F)CO  0.0
COCNCF         10.2
N[C@@H](CO)CF  0.3
NCOCCF         8.4

## C15H22N2O4S2 (±0.3 kcal/mol)

isomer                                           enthalpy above the lowest of these (kcal/mol)
CC(C)(C)CO[C@@]1(S)CCCO[C@@H]1C(=O)Oc1cnc(S)cn1  1.3
CC(C)(C)CO[C@@]1(S)CCCO[C@H]1C(=O)Oc1cnc(S)cn1   0.0

## C9H11NO (±0.5 kcal/mol)

isomer                      enthalpy above the lowest of these (kcal/mol)
N#CCC(=O)/C=C/CC1CC1        48.0
C/[N+]([O-])=C/Cc1ccccc1    53.4
C=NCc1ccc(OC)cc1            36.0
Cc1ccc(CC(=N)O)cc1          0.0
N=C(O)CCc1ccccc1            2.9
Cc1ccc(/C=[N+](/C)[O-])cc1  48.4
C=C(C)/C=N/Cc1ccco1         45.3
CO/C=N/Cc1ccccc1            24.2
CCC(=O)Cc1ccncc1            10.1
NCC(=O)Cc1ccccc1            9.9
N#CC/C=C/C(=O)CC1CC1        47.5
C#CCCC(=O)N(C)CC#C          86.9